**Computed conformers (gas phase, atoms numbered as in the SMILES, hydrogens last, ±0.004 eV)**

CN(/C=C\[Si](C)(C)C)Cc1ccc(N)cc1:

conformer: shape, relative energy (eV)
- 1: C1-N2-C3-C4 7°; C3-C4-Si5-C6 71°; C1-N2-C9-C10 62°; N2-C9-C10-C11 -140°; C12-C13-N14-H35 -156°, 0.000
- 2: C1-N2-C3-C4 6°; C3-C4-Si5-C6 -168°; C1-N2-C9-C10 62°; N2-C9-C10-C11 68°; C12-C13-N14-H35 -27°, 0.002
- 3: C1-N2-C3-C4 -1°; C3-C4-Si5-C6 -172°; C1-N2-C9-C10 62°; N2-C9-C10-C11 44°; C12-C13-N14-H35 27°, 0.007
- 4: C1-N2-C3-C4 -13°; C3-C4-Si5-C6 61°; C1-N2-C9-C10 67°; N2-C9-C10-C11 -132°; C12-C13-N14-H35 -27°, 0.010
- 5: C1-N2-C3-C4 170°; C3-C4-Si5-C6 51°; C1-N2-C9-C10 73°; N2-C9-C10-C11 -140°; C12-C13-N14-H35 27°, 0.023

CN(/C=C/[Si](C)(C)C)Cc1ccccc1:

- 1: C1-N2-C3-C4 6°; C3-C4-Si5-C6 5°; C1-N2-C9-C10 62°; N2-C9-C10-C11 37°, 0.000
- 2: C1-N2-C3-C4 -8°; C3-C4-Si5-C6 -3°; C1-N2-C9-C10 66°; N2-C9-C10-C11 -135°, 0.010
- 3: C1-N2-C3-C4 -161°; C3-C4-Si5-C6 115°; C1-N2-C9-C10 70°; N2-C9-C10-C11 31°, 0.046
- 4: C1-N2-C3-C4 -5°; C3-C4-Si5-C6 -68°; C1-N2-C9-C10 -61°; N2-C9-C10-C11 132°, 0.052